**Reaction enthalpies from bond strengths, computed (isolated molecules, 298.15 K, bond dissociation enthalpies in kJ/mol, ±2 kJ/mol)**

C=CCOC(=O)C(O)Cl + methane (C) → propene (C=CC) + COC(=O)C(O)Cl; broken C-C in C=CCOC(=O)C(O)Cl 420.1, C-H in methane (C) 438.0; formed C-C in propene (C=CC) 423.0, C-H in COC(=O)C(O)Cl 420.1; ΔH 858.1 - 843.1 = 15.0 kJ/mol

NN=CCCO + chloromethane (CCl) → methane (C) + NN=CC(Cl)CO; broken H-C in NN=CCCO 354.5, C-Cl in chloromethane (CCl) 349.7; formed H-C in methane (C) 438.0, C-Cl in NN=CC(Cl)CO 289.7; ΔH 704.2 - 727.7 = -23.5 kJ/mol

CSC(N)C(=O)NCC(C)=O + ammonia (N) → CSC(N)C(=O)NCN + acetaldehyde (CC=O); broken C-C in CSC(N)C(=O)NCC(C)=O 321.9, N-H in ammonia (N) 448.6; formed C-N in CSC(N)C(=O)NCN 349.3, C-H in acetaldehyde (CC=O) 372.9; ΔH 770.5 - 722.2 = 48.3 kJ/mol